**Conformers, calculated (gas phase, atoms numbered as in the SMILES, hydrogens last, ±0.4 kJ/mol)**

CS(=O)(=O)[C@@H](Cl)CCc1ccc(N)cc1:

conformer,shape,relative energy (kJ/mol)
1,C1-S2-C5-Cl6 56°; S2-C5-C7-C8 174°; C5-C7-C8-C9 -56°; C7-C8-C9-C10 109°; C11-C12-N13-H26 27°,0.0
2,C1-S2-C5-Cl6 -59°; S2-C5-C7-C8 171°; C5-C7-C8-C9 -56°; C7-C8-C9-C10 -71°; C11-C12-N13-H26 -156°,4.1
3,C1-S2-C5-Cl6 55°; S2-C5-C7-C8 170°; C5-C7-C8-C9 -180°; C7-C8-C9-C10 83°; C11-C12-N13-H26 -27°,6.7
4,C1-S2-C5-Cl6 -63°; S2-C5-C7-C8 167°; C5-C7-C8-C9 -180°; C7-C8-C9-C10 -86°; C11-C12-N13-H26 157°,8.7
5,C1-S2-C5-Cl6 -60°; S2-C5-C7-C8 73°; C5-C7-C8-C9 56°; C7-C8-C9-C10 74°; C11-C12-N13-H26 27°,8.7

CS(=O)(=O)[C@@H](Cl)CCc1ccco1:

conformer,shape,relative energy (kJ/mol)
1,C1-S2-C5-Cl6 57°; S2-C5-C7-C8 174°; C5-C7-C8-C9 -56°; C7-C8-C9-C10 114°,0.0
2,C1-S2-C5-Cl6 50°; S2-C5-C7-C8 71°; C5-C7-C8-C9 57°; C7-C8-C9-C10 -112°,1.9
3,C1-S2-C5-Cl6 -59°; S2-C5-C7-C8 171°; C5-C7-C8-C9 -55°; C7-C8-C9-C10 115°,4.0
4,C1-S2-C5-Cl6 56°; S2-C5-C7-C8 173°; C5-C7-C8-C9 -177°; C7-C8-C9-C10 -116°,6.0
5,C1-S2-C5-Cl6 -59°; S2-C5-C7-C8 169°; C5-C7-C8-C9 -60°; C7-C8-C9-C10 -92°,7.7

CS(=O)(=O)CC[C@@H](Cl)C#N:

conformer,shape,relative energy (kJ/mol)
1,C1-S2-C5-C6 179°; S2-C5-C6-C7 -74°; C5-C6-C7-Cl8 -177°,0.0
2,C1-S2-C5-C6 179°; S2-C5-C6-C7 76°; C5-C6-C7-Cl8 62°,1.3
3,C1-S2-C5-C6 -179°; S2-C5-C6-C7 -180°; C5-C6-C7-Cl8 -64°,2.9
4,C1-S2-C5-C6 72°; S2-C5-C6-C7 76°; C5-C6-C7-Cl8 64°,4.0
5,C1-S2-C5-C6 -73°; S2-C5-C6-C7 -77°; C5-C6-C7-Cl8 178°,4.8

CS(=O)(=O)CC[C@@H](Cl)C1CCC1:

conformer,shape,relative energy (kJ/mol)
1,C1-S2-C5-C6 -180°; S2-C5-C6-C7 80°; C5-C6-C7-Cl8 66°; C6-C7-C9-C10 173°,0.0
2,C1-S2-C5-C6 177°; S2-C5-C6-C7 172°; C5-C6-C7-Cl8 59°; C6-C7-C9-C10 172°,1.8
3,C1-S2-C5-C6 -95°; S2-C5-C6-C7 64°; C5-C6-C7-Cl8 58°; C6-C7-C9-C10 -174°,4.4
4,C1-S2-C5-C6 179°; S2-C5-C6-C7 171°; C5-C6-C7-Cl8 60°; C6-C7-C9-C10 -66°,4.5
5,C1-S2-C5-C6 -70°; S2-C5-C6-C7 179°; C5-C6-C7-Cl8 61°; C6-C7-C9-C10 172°,5.9